Electron affinities of radicals (computed, isolated molecules, 298.15 K, machine-learned potential, ±0.5 kcal/mol):

| radical | anion | electron affinity (kcal/mol) |
| --- | --- | --- |
| C[Si](C)(C)C1CCC1[NH] | C[Si](C)(C)C1CCC1[NH-] | 27.0 |